# Computed geometry (gas phase, Å, at the energy minimum)

17
C5H6BrN3O2
C 0.18 0.16 -0.05
H 2.79 1.54 0.98
O 2.00 0.22 3.14
H -2.65 -1.10 -1.52
H -0.19 -0.40 -2.65
C -1.07 -0.65 -0.16
H 0.26 -0.73 2.74
Br -2.35 -0.09 1.21
C -1.74 -0.52 -1.53
N 0.66 0.85 -1.12
C 1.09 -0.09 2.40
H -0.87 -1.70 0.06
H -1.99 0.53 -1.70
N 1.76 1.46 -0.77
O -0.91 -1.03 -2.54
C 1.04 0.36 1.01
N 1.99 1.17 0.50
SMILES: O=Cc1[nH]nnc1[C@@H](Br)CO

39
C13H17N3O5S
C 0.80 2.97 -3.78
C 0.34 0.51 1.21
H -2.84 -0.68 0.41
H 2.74 0.19 3.63
C -0.11 1.22 -5.08
H 1.21 3.96 -3.65
C -0.95 -2.40 -0.66
C 1.99 0.71 3.04
C -2.10 -0.31 1.11
O 2.81 -0.45 0.45
C 0.18 1.02 -2.87
S -1.07 -0.69 3.73
H 1.12 -1.55 3.92
H 2.49 1.45 2.41
C 0.41 2.50 -5.03
H -3.17 -1.12 2.78
H -1.95 -2.22 2.14
C 1.21 -0.28 2.18
H 0.50 3.11 -5.92
H -1.90 -2.68 -0.20
H -0.36 -3.30 -0.81
O -1.76 1.30 -1.12
N 0.69 2.23 -2.68
C -0.73 -0.28 0.42
O -0.19 -1.56 0.18
H -1.14 -1.94 -1.63
H -0.17 1.28 1.78
H -0.44 0.78 -6.01
C -0.89 0.50 -0.89
N -0.24 0.46 -3.99
O 0.12 0.22 -1.75
H 1.02 1.00 0.52
O 2.60 -2.15 1.78
H -2.37 0.71 1.35
H 0.29 -2.21 2.51
H 1.30 1.21 3.70
C -2.16 -1.17 2.36
N 2.28 -1.04 1.38
C 0.49 -1.30 3.07
SMILES: CO[C@@]1(C(=O)Oc2ncccn2)CCSC[C@@](C)([N+](=O)[O-])C1

23
C8H12N2O
C -0.45 -0.12 -1.20
H -1.49 -2.28 0.42
H -1.94 0.71 0.04
H 1.74 2.28 -0.03
C -1.68 -0.26 -0.37
C -0.06 -0.83 -2.36
H 2.43 0.90 -2.02
C -0.23 -1.03 1.57
O -0.11 0.33 1.99
H -0.61 -1.57 -2.91
C 0.86 1.67 0.18
H -2.51 -0.58 -0.99
H -2.37 -1.16 1.46
C 0.63 0.70 -0.93
C 1.04 1.01 1.55
H 1.25 1.78 2.29
N 1.15 -0.47 -2.79
H 0.01 2.35 0.25
C -1.51 -1.25 0.79
H 0.63 -1.30 0.96
H 1.90 0.33 1.52
N 1.55 0.45 -1.89
H -0.22 -1.66 2.46
SMILES: c1n[nH]c2c1CCCOCC2

25
C10H11FO2S
C 1.44 1.79 0.46
C 1.12 0.77 -0.44
H -2.92 -1.17 -0.52
H -3.60 -2.18 0.79
H 2.67 -0.57 0.20
O -1.37 -2.15 2.05
C 0.91 3.07 0.30
S 1.58 -3.05 0.98
O -0.48 -1.56 0.07
H -2.71 -2.91 -0.56
H 0.79 -3.39 2.01
C 1.67 -0.62 -0.23
F -0.44 4.54 -0.92
H 1.75 -1.14 -1.18
C 0.07 3.31 -0.76
C 0.26 1.05 -1.50
C -1.50 -1.94 0.87
H -0.93 2.56 -2.49
H 0.01 0.27 -2.20
C -0.27 2.32 -1.67
C -2.77 -2.05 0.10
H 2.10 1.59 1.29
C 0.80 -1.44 0.70
H 1.16 3.87 0.99
H 0.66 -0.95 1.66
SMILES: CC(=O)O[C@@H](S)Cc1ccc(F)cc1

27
C8H17NS
S -2.84 -1.13 1.74
H -2.43 0.98 2.78
C 0.81 1.27 -0.20
H 0.21 1.36 -2.87
H 1.48 1.14 0.66
H 1.29 -1.93 -1.44
H -2.02 -2.84 3.14
H -1.39 1.55 -0.36
H 2.68 1.45 -2.18
H 0.03 -1.39 -0.32
H 0.98 2.26 -0.62
H 3.27 0.40 -0.89
H 0.51 -0.33 -3.26
N -0.87 0.69 1.43
H 1.72 -1.31 0.16
H 2.88 -0.28 -2.48
C -2.28 0.59 1.77
C -0.60 1.19 0.30
H -2.07 -1.30 4.01
C 2.58 0.46 -1.73
H -0.76 -1.63 2.84
H -0.82 0.09 -2.20
H -2.93 1.13 1.08
C 1.15 0.22 -1.27
C -1.81 -1.78 3.07
C 1.03 -1.19 -0.68
C 0.20 0.35 -2.47
SMILES: CSC/N=C/CC(C)(C)C

27
C8H17NS
H 2.35 0.18 -0.91
H -2.85 1.50 0.18
S -2.69 0.01 -1.68
H 0.81 -1.87 2.55
C 0.52 0.47 1.23
C -3.16 1.47 -2.62
H 1.01 -2.49 -0.50
C 1.70 -1.58 1.99
N -0.90 1.63 -0.49
H 1.01 2.08 -0.19
C 0.19 1.44 0.13
C -2.07 0.83 -0.19
H -2.30 2.12 -2.76
H -0.37 0.14 1.76
H 3.19 0.32 0.65
H 3.19 -1.21 -0.22
H 1.14 1.01 1.96
H 2.34 -1.00 2.66
H 2.23 -2.48 1.70
H -3.96 2.01 -2.12
C 1.32 -0.76 0.76
H 0.13 -1.06 -1.05
H -0.44 -1.98 0.35
H -3.51 1.12 -3.59
H -1.92 0.04 0.54
C 0.45 -1.62 -0.17
C 2.58 -0.34 0.02
SMILES: CSC/N=C\CC(C)(C)C